## Computed bonds broken and formed (gas phase, 298.15 K, bond dissociation enthalpies in kcal/mol, ±0.7 kcal/mol)

COP(=O)(O)OCc1ccc([N+](=O)[O-])cc1 + ClCl -> COP(=O)(O)OC(Cl)c1ccc([N+](=O)[O-])cc1 + Cl
Broken: C-H in COP(=O)(O)OCc1ccc([N+](=O)[O-])cc1 85.4, Cl-Cl in ClCl 57.8
Formed: C-Cl in COP(=O)(O)OC(Cl)c1ccc([N+](=O)[O-])cc1 69.5, H-Cl in Cl 103.0
ΔH = 143.2 - 172.5 = -29.3 kcal/mol